**Tautomers (calculated, isolated molecules, 298.15 K, ±1.9 kJ/mol)**

| tautomer A | tautomer B | ΔH (A to B) (kJ/mol) | ΔG (A to B) (kJ/mol) |
| --- | --- | --- | --- |
| C#CCOC(O)=C(O)C=C | C#CCOC(=O)C(O)C=C | -82 | -83 |
| C#CCOC(O)C(=O)C=C | C#CCOC(=O)C(O)C=C | -43 | -45 |
| C#CCOC(O)C(=O)C=O | C#CCOC(=O)C(O)C=O | -69 | -68 |
| C#CCOC(O)=C(O)C=O | C#CCOC(=O)C(O)C=O | -42 | -43 |
| C#CCOC(=O)C(=O)CO | C#CCOC(=O)C(O)C=O | -3 | -1 |
| C#CCOC(=O)C(O)=CO | C#CCOC(=O)C(O)C=O | 13 | 12 |
| C#CCOC(O)=C(O)CC | C#CCOC(=O)C(O)CC | -109 | -110 |
| C#CCOC(O)C(=O)CC | C#CCOC(=O)C(O)CC | -49 | -48 |
| C#CCOC(O)C(O)=CC | C#CCOC(=O)C(O)CC | -95 | -95 |